**Calculated proton affinities (isolated molecules, 298.15 K, machine-learned potential, ±0.5 kcal/mol)**

N#Cc1cccc(CCC(=O)O)c1:

| ion formed | atom | proton affinity (kcal/mol) |
| --- | --- | --- |
| [NH+]#Cc1cccc(CCC(=O)O)c1 | N | 198.3 |
| N#Cc1cccc(CCC(O)=[OH+])c1 | O | 192.8 |

N#Cc1ccc2cccc(F)c2c1:

| ion formed | atom | proton affinity (kcal/mol) |
| --- | --- | --- |
| [NH+]#Cc1ccc2cccc(F)c2c1 | N | 196.1 |

COC(=O)C(Br)CCN:

| ion formed | atom | proton affinity (kcal/mol) |
| --- | --- | --- |
| COC(=O)C(Br)CC[NH3+] | N | 229.0 |

CC#CC=CC=NOC(C)=O:

| ion formed | atom | proton affinity (kcal/mol) |
| --- | --- | --- |
| CC#CC=CC=[NH+]OC(C)=O | N | 217.5 |
| CC#CC=CC=N[OH+]C(C)=O | O | 188.7 |

NC1CC(Cc2ccccc2)CCC1=O:

| ion formed | atom | proton affinity (kcal/mol) |
| --- | --- | --- |
| [NH3+]C1CC(Cc2ccccc2)CCC1=O | N | 224.3 |

CC(=O)CC(F)(F)F:

| ion formed | atom | proton affinity (kcal/mol) |
| --- | --- | --- |
| CC(=[OH+])CC(F)(F)F | O | 186.9 |